## Proton affinities, calculated (gas phase, 298.15 K, machine-learned potential, ±0.02 eV)

### COC(C)CCC(C)(C)C

| ion formed | atom | proton affinity (eV) |
| --- | --- | --- |
| C[OH+]C(C)CCC(C)(C)C | O | 8.686 |

### COC(C)CCC(C)=O

| ion formed | atom | proton affinity (eV) |
| --- | --- | --- |
| C[OH+]C(C)CCC(C)=O | O | 9.554 |
| COC(C)CCC(C)=[OH+] | O | 9.471 |

### COC(C)CCC(C)C

| ion formed | atom | proton affinity (eV) |
| --- | --- | --- |
| C[OH+]C(C)CCC(C)C | O | 8.721 |